Vibrations (computed, gas phase, harmonic):

**N/C=C/C=C/C=C\OC(F)(F)F, C7H8F3NO**

Harmonic vibrations (cm^-1): 6, 51, 68, 79, 140, 144, 193, 214, 298, 318, 408, 425, 433, 449, 520, 529, 598, 626, 640, 647, 727, 752, 826, 871, 908, 914, 943, 1003, 1055, 1071, 1147, 1203, 1204, 1210, 1265, 1277, 1301, 1320, 1331, 1341, 1378, 1447, 1644, 1666, 1702, 1718, 3131, 3151, 3174, 3176, 3187, 3238, 3576, 3688
Zero-point energy: 384.8 kJ/mol
Entropy at 298.15 K (vibrations below 60 cm^-1 counted as 60): 464.8 J/(mol K)
Rotational constants (GHz): 2.955, 0.249, 0.239

**N/C=C/C=C\C=C/OC(F)(F)F, C7H8F3NO**

Harmonic vibrations (cm^-1): 10, 32, 65, 95, 127, 130, 200, 201, 277, 347, 398, 439, 443, 486, 530, 547, 581, 620, 627, 666, 732, 764, 795, 841, 902, 916, 952, 997, 1008, 1066, 1118, 1179, 1205, 1233, 1249, 1277, 1283, 1322, 1344, 1345, 1406, 1484, 1626, 1660, 1705, 1711, 3150, 3163, 3176, 3195, 3205, 3237, 3579, 3690
Zero-point energy: 384.8 kJ/mol
Entropy at 298.15 K (vibrations below 60 cm^-1 counted as 60): 463.9 J/(mol K)
Rotational constants (GHz): 3.595, 0.251, 0.245

**N/C=C/C=C\C=C\OC(F)(F)F, C7H8F3NO**

Harmonic vibrations (cm^-1): 8, 56, 62, 93, 129, 145, 174, 225, 271, 306, 372, 401, 441, 467, 502, 509, 588, 619, 625, 671, 706, 761, 821, 839, 903, 925, 955, 993, 1029, 1099, 1152, 1180, 1204, 1229, 1253, 1269, 1300, 1324, 1343, 1349, 1364, 1468, 1632, 1661, 1711, 1711, 3148, 3162, 3172, 3175, 3194, 3216, 3576, 3687
Zero-point energy: 383.9 kJ/mol
Entropy at 298.15 K (vibrations below 60 cm^-1 counted as 60): 467.4 J/(mol K)
Rotational constants (GHz): 2.836, 0.250, 0.239